# Computed isomers (gas phase, 298.15 K)

## C9H14O2S2 (±0.2 kcal/mol)

isomer: relative enthalpy (kcal/mol)
C=C[C@@H](S/C=C/C1CC1)S(C)(=O)=O: 0.0
C=C[C@@H](S/C=C\C1CC1)S(C)(=O)=O: 0.4

## C10H10O2 (±0.2 kcal/mol)

C#CC[C@@H](O)/C=C/c1ccco1: 0.0
C#CC[C@@H](O)/C=C\c1ccco1: 1.4

## C14H23N3S (±0.3 kcal/mol)

c1[nH]nnc1CS[C@@H]1CCC[C@H]2CCC[C@@H]2CC1: 0.0
c1[nH]nnc1CS[C@@H]1CCC[C@@H]2CCC[C@H]2CC1: 1.3
c1[nH]nnc1CS[C@@H]1CCC[C@@H]2CCC[C@@H]2CC1: 2.1
c1[nH]nnc1CS[C@@H]1CCC[C@H]2CCC[C@H]2CC1: 2.4

## C8H12FN3O3 (±0.7 kcal/mol)

NN[C@@H]1C[C@H](F)c2nc(CC(O)O)oc21: 0.0
CCO[C@@H](CO)c1ncc(NO)nc1F: 16.1
CC[C@@](F)(c1nnc([N+](=O)[O-])o1)C(C)C: 54.3

## C11H13NO3 (±0.7 kcal/mol)

COc1cccc(NC(=O)CC(C)=O)c1: 0.0
C/N=C(/CCC(=O)O)Oc1ccccc1: 1.2
CO/C(CC=O)=N/COc1ccccc1: 32.0
COC(=O)[C@@H](Cc1ccc(C)cc1)N=O: 49.9
CC[C@@H](O)/C=C/c1ccc([N+](=O)[O-])cc1: 73.5

## C12H11ClO2 (±0.2 kcal/mol)

C=C/C=C(/C(=O)OC)c1ccc(Cl)cc1: 0.0
C=C/C=C(\C(=O)OC)c1ccc(Cl)cc1: 1.6

## C7H9FO2 (±0.5 kcal/mol)

CC(=O)O/C=C\C=C\CF: 0.0
CC(=O)/C=C\[C@@H](C=O)CF: 3.9
CC(=O)[C@@H](C=O)/C=C/CF: 6.6

## C13H16FN3O2 (±0.8 kcal/mol)

CC(=O)N1CC[C@@H](F)[C@@H]1NC(=O)Nc1ccccc1: 0.0
COc1cc(N)c2c(NN)c(CCO)ccc2c1F: 61.0
O=[N+]([O-])c1cc(F)cc(/N=C/[C@@H]2CCCCCN2)c1: 107.2